## Bond lengths and angles (calculated, gas phase, atoms numbered as in the SMILES, hydrogens last)

### Cc1onc(C(C)C)c1NOC(F)(F)F

{"bond": "C1-C2", "length_angstrom": 1.479}
{"bond": "C2:O3", "length_angstrom": 1.335}
{"bond": "O3:N4", "length_angstrom": 1.407}
{"bond": "N4:C5", "length_angstrom": 1.305}
{"bond": "C5-C6", "length_angstrom": 1.498}
{"bond": "C6-C7", "length_angstrom": 1.524}
{"bond": "C6-C8", "length_angstrom": 1.530}
{"bond": "C5:C9", "length_angstrom": 1.430}
{"bond": "C9-N10", "length_angstrom": 1.410}
{"bond": "N10-O11", "length_angstrom": 1.462}
{"bond": "O11-C12", "length_angstrom": 1.355}
{"bond": "C12-F13", "length_angstrom": 1.322}
{"bond": "C12-F14", "length_angstrom": 1.328}
{"bond": "C12-F15", "length_angstrom": 1.332}
{"bond": "C9:C2", "length_angstrom": 1.359}
{"bond": "C1-H16", "length_angstrom": 1.086}
{"bond": "C1-H17", "length_angstrom": 1.089}
{"bond": "C1-H18", "length_angstrom": 1.088}
{"bond": "C6-H19", "length_angstrom": 1.095}
{"bond": "C7-H20", "length_angstrom": 1.089}
{"bond": "C7-H21", "length_angstrom": 1.088}
{"bond": "C7-H22", "length_angstrom": 1.088}
{"bond": "C8-H23", "length_angstrom": 1.088}
{"bond": "C8-H24", "length_angstrom": 1.090}
{"bond": "C8-H25", "length_angstrom": 1.089}
{"bond": "N10-H26", "length_angstrom": 1.013}

{"angle": "C1-C2-O3", "value_degrees": 118.1}
{"angle": "C1-C2-C9", "value_degrees": 132.8}
{"angle": "O3-C2-C9", "value_degrees": 109.1}
{"angle": "C2-O3-N4", "value_degrees": 109.4}
{"angle": "O3-N4-C5", "value_degrees": 106.1}
{"angle": "N4-C5-C6", "value_degrees": 121.5}
{"angle": "N4-C5-C9", "value_degrees": 110.5}
{"angle": "C6-C5-C9", "value_degrees": 128.0}
{"angle": "C5-C6-C7", "value_degrees": 111.7}
{"angle": "C5-C6-C8", "value_degrees": 109.9}
{"angle": "C7-C6-C8", "value_degrees": 111.1}
{"angle": "C5-C9-N10", "value_degrees": 130.4}
{"angle": "C5-C9-C2", "value_degrees": 104.9}
{"angle": "N10-C9-C2", "value_degrees": 124.6}

### Cc1onc(CS(N)(=O)=O)c1[C@H](O)[C@H]1CO1

{"bond": "C1-C2", "length_angstrom": 1.482}
{"bond": "C2:O3", "length_angstrom": 1.345}
{"bond": "O3:N4", "length_angstrom": 1.387}
{"bond": "N4:C5", "length_angstrom": 1.310}
{"bond": "C5-C6", "length_angstrom": 1.490}
{"bond": "C6-S7", "length_angstrom": 1.789}
{"bond": "S7-N8", "length_angstrom": 1.629}
{"bond": "S7=O9", "length_angstrom": 1.427}
{"bond": "S7=O10", "length_angstrom": 1.425}
{"bond": "C5:C11", "length_angstrom": 1.426}
{"bond": "C11-C12", "length_angstrom": 1.493}
{"bond": "C12-O13", "length_angstrom": 1.413}
{"bond": "C12-C14", "length_angstrom": 1.514}
{"bond": "C14-C15", "length_angstrom": 1.454}
{"bond": "C15-O16", "length_angstrom": 1.444}
{"bond": "C11:C2", "length_angstrom": 1.359}
{"bond": "O16-C14", "length_angstrom": 1.430}
{"bond": "C1-H17", "length_angstrom": 1.089}
{"bond": "C1-H18", "length_angstrom": 1.087}
{"bond": "C1-H19", "length_angstrom": 1.088}
{"bond": "C6-H20", "length_angstrom": 1.088}
{"bond": "C6-H21", "length_angstrom": 1.087}
{"bond": "N8-H22", "length_angstrom": 1.013}
{"bond": "N8-H23", "length_angstrom": 1.010}
{"bond": "C12-H24", "length_angstrom": 1.097}
{"bond": "O13-H25", "length_angstrom": 0.965}
{"bond": "C14-H26", "length_angstrom": 1.085}
{"bond": "C15-H27", "length_angstrom": 1.080}
{"bond": "C15-H28", "length_angstrom": 1.080}

{"angle": "C1-C2-O3", "value_degrees": 116.2}
{"angle": "C1-C2-C11", "value_degrees": 133.8}
{"angle": "O3-C2-C11", "value_degrees": 110.1}
{"angle": "C2-O3-N4", "value_degrees": 109.0}
{"angle": "O3-N4-C5", "value_degrees": 105.9}
{"angle": "N4-C5-C6", "value_degrees": 119.0}
{"angle": "N4-C5-C11", "value_degrees": 111.6}
{"angle": "C6-C5-C11", "value_degrees": 129.4}
{"angle": "C5-C6-S7", "value_degrees": 111.3}
{"angle": "C6-S7-N8", "value_degrees": 106.3}
{"angle": "C6-S7-O9", "value_degrees": 106.8}
{"angle": "C6-S7-O10", "value_degrees": 107.0}
{"angle": "N8-S7-O9", "value_degrees": 107.2}
{"angle": "N8-S7-O10", "value_degrees": 106.9}

### Cc1onc(CS(N)(=O)=O)c1[C@H](O)[C@@H]1CO1

{"bond": "C1-C2", "length_angstrom": 1.482}
{"bond": "C2:O3", "length_angstrom": 1.345}
{"bond": "O3:N4", "length_angstrom": 1.386}
{"bond": "N4:C5", "length_angstrom": 1.310}
{"bond": "C5-C6", "length_angstrom": 1.491}
{"bond": "C6-S7", "length_angstrom": 1.780}
{"bond": "S7-N8", "length_angstrom": 1.630}
{"bond": "S7=O9", "length_angstrom": 1.434}
{"bond": "S7=O10", "length_angstrom": 1.425}
{"bond": "C5:C11", "length_angstrom": 1.434}
{"bond": "C11-C12", "length_angstrom": 1.504}
{"bond": "C12-O13", "length_angstrom": 1.406}
{"bond": "C12-C14", "length_angstrom": 1.514}
{"bond": "C14-C15", "length_angstrom": 1.458}
{"bond": "C15-O16", "length_angstrom": 1.436}
{"bond": "C11:C2", "length_angstrom": 1.361}
{"bond": "O16-C14", "length_angstrom": 1.428}
{"bond": "C1-H17", "length_angstrom": 1.086}
{"bond": "C1-H18", "length_angstrom": 1.089}
{"bond": "C1-H19", "length_angstrom": 1.088}
{"bond": "C6-H20", "length_angstrom": 1.087}
{"bond": "C6-H21", "length_angstrom": 1.088}
{"bond": "N8-H22", "length_angstrom": 1.008}
{"bond": "N8-H23", "length_angstrom": 1.008}
{"bond": "C12-H24", "length_angstrom": 1.093}
{"bond": "O13-H25", "length_angstrom": 0.968}
{"bond": "C14-H26", "length_angstrom": 1.086}
{"bond": "C15-H27", "length_angstrom": 1.080}
{"bond": "C15-H28", "length_angstrom": 1.082}

{"angle": "C1-C2-O3", "value_degrees": 115.9}
{"angle": "C1-C2-C11", "value_degrees": 133.8}
{"angle": "O3-C2-C11", "value_degrees": 110.3}
{"angle": "C2-O3-N4", "value_degrees": 109.1}
{"angle": "O3-N4-C5", "value_degrees": 105.9}
{"angle": "N4-C5-C6", "value_degrees": 117.1}
{"angle": "N4-C5-C11", "value_degrees": 111.7}
{"angle": "C6-C5-C11", "value_degrees": 131.2}
{"angle": "C5-C6-S7", "value_degrees": 113.1}
{"angle": "C6-S7-N8", "value_degrees": 103.8}
{"angle": "C6-S7-O9", "value_degrees": 107.9}
{"angle": "C6-S7-O10", "value_degrees": 107.0}
{"angle": "N8-S7-O9", "value_degrees": 107.5}
{"angle": "N8-S7-O10", "value_degrees": 107.9}

### Cc1onc(F)c1O[C@H]1C[C@H](C#N)[C@@H](C#N)[C@@H](Cl)[C@H]1F

{"bond": "C1-C2", "length_angstrom": 1.478}
{"bond": "C2:O3", "length_angstrom": 1.349}
{"bond": "O3:N4", "length_angstrom": 1.396}
{"bond": "N4:C5", "length_angstrom": 1.296}
{"bond": "C5-F6", "length_angstrom": 1.316}
{"bond": "C5:C7", "length_angstrom": 1.419}
{"bond": "C7-O8", "length_angstrom": 1.359}
{"bond": "O8-C9", "length_angstrom": 1.425}
{"bond": "C9-C10", "length_angstrom": 1.516}
{"bond": "C10-C11", "length_angstrom": 1.533}
{"bond": "C11-C12", "length_angstrom": 1.468}
{"bond": "C12#N13", "length_angstrom": 1.156}
{"bond": "C11-C14", "length_angstrom": 1.550}
{"bond": "C14-C15", "length_angstrom": 1.466}
{"bond": "C15#N16", "length_angstrom": 1.155}
{"bond": "C14-C17", "length_angstrom": 1.533}
{"bond": "C17-Cl18", "length_angstrom": 1.773}
{"bond": "C17-C19", "length_angstrom": 1.519}
{"bond": "C19-F20", "length_angstrom": 1.380}
{"bond": "C7:C2", "length_angstrom": 1.357}
{"bond": "C19-C9", "length_angstrom": 1.524}
{"bond": "C1-H21", "length_angstrom": 1.088}
{"bond": "C1-H22", "length_angstrom": 1.087}
{"bond": "C1-H23", "length_angstrom": 1.088}
{"bond": "C9-H24", "length_angstrom": 1.096}
{"bond": "C10-H25", "length_angstrom": 1.090}
{"bond": "C10-H26", "length_angstrom": 1.088}
{"bond": "C11-H27", "length_angstrom": 1.090}
{"bond": "C14-H28", "length_angstrom": 1.090}
{"bond": "C17-H29", "length_angstrom": 1.090}
{"bond": "C19-H30", "length_angstrom": 1.090}

{"angle": "C1-C2-O3", "value_degrees": 118.3}
{"angle": "C1-C2-C7", "value_degrees": 132.7}
{"angle": "O3-C2-C7", "value_degrees": 109.0}
{"angle": "C2-O3-N4", "value_degrees": 110.2}
{"angle": "O3-N4-C5", "value_degrees": 104.0}
{"angle": "N4-C5-F6", "value_degrees": 120.9}
{"angle": "N4-C5-C7", "value_degrees": 113.5}
{"angle": "F6-C5-C7", "value_degrees": 125.5}
{"angle": "C5-C7-O8", "value_degrees": 128.4}
{"angle": "C5-C7-C2", "value_degrees": 103.3}
{"angle": "O8-C7-C2", "value_degrees": 128.2}
{"angle": "C7-O8-C9", "value_degrees": 114.4}
{"angle": "O8-C9-C10", "value_degrees": 106.3}
{"angle": "O8-C9-C19", "value_degrees": 111.1}

### Cc1onc(F)c1O[C@H]1C[C@H](C#N)[C@@H](C#N)[C@@H](Cl)[C@@H]1F

{"bond": "C1-C2", "length_angstrom": 1.478}
{"bond": "C2:O3", "length_angstrom": 1.348}
{"bond": "O3:N4", "length_angstrom": 1.397}
{"bond": "N4:C5", "length_angstrom": 1.296}
{"bond": "C5-F6", "length_angstrom": 1.317}
{"bond": "C5:C7", "length_angstrom": 1.418}
{"bond": "C7-O8", "length_angstrom": 1.360}
{"bond": "O8-C9", "length_angstrom": 1.427}
{"bond": "C9-C10", "length_angstrom": 1.519}
{"bond": "C10-C11", "length_angstrom": 1.532}
{"bond": "C11-C12", "length_angstrom": 1.467}
{"bond": "C12#N13", "length_angstrom": 1.156}
{"bond": "C11-C14", "length_angstrom": 1.548}
{"bond": "C14-C15", "length_angstrom": 1.467}
{"bond": "C15#N16", "length_angstrom": 1.156}
{"bond": "C14-C17", "length_angstrom": 1.533}
{"bond": "C17-Cl18", "length_angstrom": 1.774}
{"bond": "C17-C19", "length_angstrom": 1.518}
{"bond": "C19-F20", "length_angstrom": 1.380}
{"bond": "C7:C2", "length_angstrom": 1.356}
{"bond": "C19-C9", "length_angstrom": 1.520}
{"bond": "C1-H21", "length_angstrom": 1.088}
{"bond": "C1-H22", "length_angstrom": 1.086}
{"bond": "C1-H23", "length_angstrom": 1.089}
{"bond": "C9-H24", "length_angstrom": 1.094}
{"bond": "C10-H25", "length_angstrom": 1.091}
{"bond": "C10-H26", "length_angstrom": 1.088}
{"bond": "C11-H27", "length_angstrom": 1.090}
{"bond": "C14-H28", "length_angstrom": 1.090}
{"bond": "C17-H29", "length_angstrom": 1.089}
{"bond": "C19-H30", "length_angstrom": 1.092}

{"angle": "C1-C2-O3", "value_degrees": 117.9}
{"angle": "C1-C2-C7", "value_degrees": 133.2}
{"angle": "O3-C2-C7", "value_degrees": 108.9}
{"angle": "C2-O3-N4", "value_degrees": 110.3}
{"angle": "O3-N4-C5", "value_degrees": 103.9}
{"angle": "N4-C5-F6", "value_degrees": 121.1}
{"angle": "N4-C5-C7", "value_degrees": 113.7}
{"angle": "F6-C5-C7", "value_degrees": 125.2}
{"angle": "C5-C7-O8", "value_degrees": 127.4}
{"angle": "C5-C7-C2", "value_degrees": 103.3}
{"angle": "O8-C7-C2", "value_degrees": 129.2}
{"angle": "C7-O8-C9", "value_degrees": 115.0}
{"angle": "O8-C9-C10", "value_degrees": 107.4}
{"angle": "O8-C9-C19", "value_degrees": 109.1}

### Cc1onc(S(C)(=O)=O)c1CN

{"bond": "C1-C2", "length_angstrom": 1.482}
{"bond": "C2:O3", "length_angstrom": 1.352}
{"bond": "O3:N4", "length_angstrom": 1.386}
{"bond": "N4:C5", "length_angstrom": 1.305}
{"bond": "C5-S6", "length_angstrom": 1.763}
{"bond": "S6-C7", "length_angstrom": 1.757}
{"bond": "S6=O8", "length_angstrom": 1.430}
{"bond": "S6=O9", "length_angstrom": 1.434}
{"bond": "C5:C10", "length_angstrom": 1.424}
{"bond": "C10-C11", "length_angstrom": 1.501}
{"bond": "C11-N12", "length_angstrom": 1.459}
{"bond": "C10:C2", "length_angstrom": 1.360}
{"bond": "C1-H13", "length_angstrom": 1.089}
{"bond": "C1-H14", "length_angstrom": 1.088}
{"bond": "C1-H15", "length_angstrom": 1.086}
{"bond": "C7-H16", "length_angstrom": 1.088}
{"bond": "C7-H17", "length_angstrom": 1.085}
{"bond": "C7-H18", "length_angstrom": 1.085}
{"bond": "C11-H19", "length_angstrom": 1.090}
{"bond": "C11-H20", "length_angstrom": 1.090}
{"bond": "N12-H21", "length_angstrom": 1.013}
{"bond": "N12-H22", "length_angstrom": 1.011}

{"angle": "C1-C2-O3", "value_degrees": 116.1}
{"angle": "C1-C2-C10", "value_degrees": 133.4}
{"angle": "O3-C2-C10", "value_degrees": 110.5}
{"angle": "C2-O3-N4", "value_degrees": 109.2}
{"angle": "O3-N4-C5", "value_degrees": 104.8}
{"angle": "N4-C5-S6", "value_degrees": 120.3}
{"angle": "N4-C5-C10", "value_degrees": 113.6}
{"angle": "S6-C5-C10", "value_degrees": 126.1}
{"angle": "C5-S6-C7", "value_degrees": 103.4}
{"angle": "C5-S6-O8", "value_degrees": 107.4}
{"angle": "C5-S6-O9", "value_degrees": 106.8}
{"angle": "C7-S6-O8", "value_degrees": 109.3}
{"angle": "C7-S6-O9", "value_degrees": 109.2}
{"angle": "O8-S6-O9", "value_degrees": 119.5}